Bond dissociation enthalpy by substituent (computed, isolated molecules, 298.15 K, ±0.5 kcal/mol)

substituent: molecule, product, bond dissociation enthalpy (kcal/mol)
hydroxy: C#CCCCO, C#C[CH]CCO + [H], 88.4
hydroxymethyl: C#CCCCCO, C#C[CH]CCCO + [H], 88.4
benzyl: C#CCCCCc1ccccc1, C#C[CH]CCCc1ccccc1 + [H], 88.6
isopropyl: C#CCCCC(C)C, C#C[CH]CCC(C)C + [H], 88.7
methoxymethyl: C#CCCCCOC, C#C[CH]CCCOC + [H], 88.9
methylsulfonyl: C#CCCCS(C)(=O)=O, C#C[CH]CCS(C)(=O)=O + [H], 89.0
ethyl: C#CCCCCC, C#C[CH]CCCC + [H], 89.0
2-hydroxyethyl: C#CCCCCCO, C#C[CH]CCCCO + [H], 89.1
tert-butyl: C#CCCCC(C)(C)C, C#C[CH]CCC(C)(C)C + [H], 89.2
trifluoromethyl: C#CCCCC(F)(F)F, C#C[CH]CCC(F)(F)F + [H], 89.2
propargyl: C#CCCCCC#C, C#C[CH]CCCC#C + [H], 89.2
acetamido: C#CCCCNC(C)=O, C#C[CH]CCNC(C)=O + [H], 89.2
H: C#CCCC, C#C[CH]CC + [H], 89.3
amino: C#CCCCN, C#C[CH]CCN + [H], 89.3
dimethylamino: C#CCCCN(C)C, C#C[CH]CCN(C)C + [H], 89.3
aminomethyl: C#CCCCCN, C#C[CH]CCCN + [H], 89.3
methyl: C#CCCCC, C#C[CH]CCC + [H], 89.4
cyclopropyl: C#CCCCC1CC1, C#C[CH]CCC1CC1 + [H], 89.4
methylthio: C#CCCCSC, C#C[CH]CCSC + [H], 89.6
methoxy: C#CCCCOC, C#C[CH]CCOC + [H], 89.6
formyl: C#CCCCC=O, C#C[CH]CCC=O + [H], 89.7
methoxycarbonyl: C#CCCCC(=O)OC, C#C[CH]CCC(=O)OC + [H], 89.7
ethynyl: C#CCCCC#C, C#C[CH]CCC#C + [H], 89.7
acetyl: C#CCCCC(C)=O, C#C[CH]CCC(C)=O + [H], 89.7
cyano: C#CCCCC#N, C#C[CH]CCC#N + [H], 89.7
mercapto: C#CCCCS, C#C[CH]CCS + [H], 89.7
vinyl: C#CCCCC=C, C#C[CH]CCC=C + [H], 89.7
carboxy: C#CCCCC(=O)O, C#C[CH]CCC(=O)O + [H], 89.7
fluoro: C#CCCCF, C#C[CH]CCF + [H], 89.7
acetoxy: C#CCCCOC(C)=O, C#C[CH]CCOC(C)=O + [H], 89.8
carbamoyl: C#CCCCC(N)=O, C#C[CH]CCC(N)=O + [H], 89.9
phenyl: C#CCCCc1ccccc1, C#C[CH]CCc1ccccc1 + [H], 89.9
nitro: C#CCCC[N+](=O)[O-], C#C[CH]CC[N+](=O)[O-] + [H], 89.9
bromo: C#CCCCBr, C#C[CH]CCBr + [H], 90.0
chloro: C#CCCCCl, C#C[CH]CCCl + [H], 90.0

vinyl: C=CC(N)C(=O)OCC(=O)OC, C=C[CH]C(=O)OCC(=O)OC + [NH2], 67.9
ethynyl: C#CC(N)C(=O)OCC(=O)OC, C#C[CH]C(=O)OCC(=O)OC + [NH2], 69.8
amino: COC(=O)COC(=O)C(N)N, COC(=O)COC(=O)[CH]N + [NH2], 70.2
phenyl: COC(=O)COC(=O)C(N)c1ccccc1, COC(=O)COC(=O)[CH]c1ccccc1 + [NH2], 71.1
dimethylamino: COC(=O)COC(=O)C(N)N(C)C, COC(=O)COC(=O)[CH]N(C)C + [NH2], 71.5
acetamido: COC(=O)COC(=O)C(N)NC(C)=O, COC(=O)COC(=O)[CH]NC(C)=O + [NH2], 71.6
mercapto: COC(=O)COC(=O)C(N)S, COC(=O)COC(=O)[CH]S + [NH2], 72.0
methylthio: COC(=O)COC(=O)C(N)SC, COC(=O)COC(=O)[CH]SC + [NH2], 73.8
cyano: COC(=O)COC(=O)C(N)C#N, COC(=O)COC(=O)[CH]C#N + [NH2], 75.3
hydroxy: COC(=O)COC(=O)C(N)O, COC(=O)COC(=O)[CH]O + [NH2], 75.4
cyclopropyl: COC(=O)COC(=O)C(N)C1CC1, COC(=O)COC(=O)[CH]C1CC1 + [NH2], 77.0
carboxy: COC(=O)COC(=O)C(N)C(=O)O, COC(=O)COC(=O)[CH]C(=O)O + [NH2], 78.5
formyl: COC(=O)COC(=O)C(N)C=O, COC(=O)COC(=O)[CH]C=O + [NH2], 78.6
carbamoyl: COC(=O)COC(=O)C(N)C(N)=O, COC(=O)COC(=O)[CH]C(N)=O + [NH2], 79.4
acetyl: COC(=O)COC(=O)C(N)C(C)=O, COC(=O)COC(=O)[CH]C(C)=O + [NH2], 80.2
methoxy: COC(=O)COC(=O)C(N)OC, CO[CH]C(=O)OCC(=O)OC + [NH2], 80.3
methyl: COC(=O)COC(=O)C(C)N, C[CH]C(=O)OCC(=O)OC + [NH2], 80.3
tert-butyl: COC(=O)COC(=O)C(N)C(C)(C)C, COC(=O)COC(=O)[CH]C(C)(C)C + [NH2], 80.9
ethyl: CCC(N)C(=O)OCC(=O)OC, CC[CH]C(=O)OCC(=O)OC + [NH2], 80.9
benzyl: COC(=O)COC(=O)C(N)Cc1ccccc1, COC(=O)COC(=O)[CH]Cc1ccccc1 + [NH2], 81.6
isopropyl: COC(=O)COC(=O)C(N)C(C)C, COC(=O)COC(=O)[CH]C(C)C + [NH2], 81.7
aminomethyl: COC(=O)COC(=O)C(N)CN, COC(=O)COC(=O)[CH]CN + [NH2], 81.9
methoxycarbonyl: COC(=O)COC(=O)C(N)C(=O)OC, COC(=O)[CH]C(=O)OCC(=O)OC + [NH2], 82.5
H: COC(=O)COC(=O)CN, [CH2]C(=O)OCC(=O)OC + [NH2], 82.8
chloro: COC(=O)COC(=O)C(N)Cl, COC(=O)COC(=O)[CH]Cl + [NH2], 83.4
hydroxymethyl: COC(=O)COC(=O)C(N)CO, COC(=O)COC(=O)[CH]CO + [NH2], 83.9
acetoxy: COC(=O)COC(=O)C(N)OC(C)=O, COC(=O)COC(=O)[CH]OC(C)=O + [NH2], 84.0
bromo: COC(=O)COC(=O)C(N)Br, COC(=O)COC(=O)[CH]Br + [NH2], 85.2
trifluoromethyl: COC(=O)COC(=O)C(N)C(F)(F)F, COC(=O)COC(=O)[CH]C(F)(F)F + [NH2], 85.6
methylsulfonyl: COC(=O)COC(=O)C(N)S(C)(=O)=O, COC(=O)COC(=O)[CH]S(C)(=O)=O + [NH2], 87.0
fluoro: COC(=O)COC(=O)C(N)F, COC(=O)COC(=O)[CH]F + [NH2], 88.5
nitro: COC(=O)COC(=O)C(N)[N+](=O)[O-], COC(=O)COC(=O)[CH][N+](=O)[O-] + [NH2], 90.6

4-nitrophenyl: C=CC(CN)Cc1ccc([N+](=O)[O-])cc1, C=CC([CH]c1ccc([N+](=O)[O-])cc1)CN + [H], 88.1
carbamoyl: C=CC(CN)CC(N)=O, C=CC([CH]C(N)=O)CN + [H], 96.3
methylsulfonyl: C=CC(CN)CS(C)(=O)=O, C=CC([CH]S(C)(=O)=O)CN + [H], 98.8
allyl: C=CCCC(C=C)CN, C=CC[CH]C(C=C)CN + [H], 99.4
2-oxopropyl: C=CC(CN)CCC(C)=O, C=CC([CH]CC(C)=O)CN + [H], 99.8
H: C=CC(C)CN, [CH2]C(C=C)CN + [H], 101.8